Calculated enthalpies of isomers of C13H25NO2 (gas phase, 298.15 K, machine-learned potential, ±1.1 kJ/mol)

isomer: relative enthalpy (kJ/mol)
CN(C)[C@H]1OCC[C@@H]2CCCCCO[C@@]21C: 0
CN(C)[C@H]1OCC[C@H]2CCCCCO[C@@]21C: 2
CN(C)[C@H]1OCC[C@H]2CCCCCO[C@]21C: 2
CN(C)[C@H]1OCC[C@@H]2CCCCCO[C@]21C: 2